Calculated conformers (gas phase, atoms numbered as in the SMILES, hydrogens last, machine-learned potential, ±0.1 kcal/mol)

**C=C(C)c1nccc(B(O)O)n1**

{"conformer": "1", "shape": "C1-C2-C4-N5 1°; C7-C8-B9-O10 0°; C8-B9-O10-H20 -180°; C8-B9-O11-H21 0°; hydrogen bond O11-H···N12 2.23 Å", "delta_e_kcal_per_mol": 0.00}
{"conformer": "2", "shape": "C1-C2-C4-N5 178°; C7-C8-B9-O10 -1°; C8-B9-O10-H20 -180°; C8-B9-O11-H21 0°; hydrogen bond O11-H···N12 2.24 Å", "delta_e_kcal_per_mol": 0.31}
{"conformer": "3", "shape": "C1-C2-C4-N5 1°; C7-C8-B9-O10 0°; C8-B9-O10-H20 0°; C8-B9-O11-H21 0°; hydrogen bond O11-H···N12 2.18 Å", "delta_e_kcal_per_mol": 3.49}

**CNc1nc([C@@H](O)c2ccccc2/C=N/O)c2ccc(O)cc2n1**

{"conformer": "1", "shape": "C1-N2-C3-N4 175°; N4-C5-C6-O7 -13°; C5-C6-O7-H30 15°; C5-C6-C8-C9 -21°; C12-C13-C14-N15 25°; hydrogen bond O7-H···N4 1.97 Å", "delta_e_kcal_per_mol": 0.00}
{"conformer": "2", "shape": "C1-N2-C3-N4 -171°; N4-C5-C6-O7 -2°; C5-C6-O7-H30 -6°; C5-C6-C8-C9 125°; C12-C13-C14-N15 -29°; hydrogen bond O7-H···N4 1.92 Å", "delta_e_kcal_per_mol": 0.04}
{"conformer": "3", "shape": "C1-N2-C3-N4 175°; N4-C5-C6-O7 -12°; C5-C6-O7-H30 13°; C5-C6-C8-C9 -21°; C12-C13-C14-N15 23°; hydrogen bond O7-H···N4 1.97 Å", "delta_e_kcal_per_mol": 0.71}
{"conformer": "4", "shape": "C1-N2-C3-N4 10°; N4-C5-C6-O7 -12°; C5-C6-O7-H30 13°; C5-C6-C8-C9 -19°; C12-C13-C14-N15 24°; hydrogen bond O7-H···N4 1.95 Å", "delta_e_kcal_per_mol": 1.01}

**CNc1nc([C@@H](O)c2ccccc2/C=N\O)c2ccc(O)cc2n1**

{"conformer": "1", "shape": "C1-N2-C3-N4 176°; N4-C5-C6-O7 -13°; C5-C6-O7-H30 15°; C5-C6-C8-C9 -23°; C12-C13-C14-N15 42°; hydrogen bond O7-H···N4 1.97 Å", "delta_e_kcal_per_mol": 0.00}
{"conformer": "2", "shape": "C1-N2-C3-N4 -172°; N4-C5-C6-O7 2°; C5-C6-O7-H30 -8°; C5-C6-C8-C9 130°; C12-C13-C14-N15 -47°; hydrogen bond O7-H···N4 1.91 Å", "delta_e_kcal_per_mol": 0.22}
{"conformer": "3", "shape": "C1-N2-C3-N4 -13°; N4-C5-C6-O7 2°; C5-C6-O7-H30 -7°; C5-C6-C8-C9 131°; C12-C13-C14-N15 -53°; hydrogen bond O7-H···N4 1.89 Å", "delta_e_kcal_per_mol": 1.14}
{"conformer": "4", "shape": "C1-N2-C3-N4 8°; N4-C5-C6-O7 -9°; C5-C6-O7-H30 9°; C5-C6-C8-C9 -34°; C12-C13-C14-N15 48°; hydrogen bond O7-H···N4 1.95 Å", "delta_e_kcal_per_mol": 1.15}
{"conformer": "5", "shape": "C1-N2-C3-N4 -12°; N4-C5-C6-O7 4°; C5-C6-O7-H30 -9°; C5-C6-C8-C9 132°; C12-C13-C14-N15 -56°; hydrogen bond O7-H···N4 1.90 Å", "delta_e_kcal_per_mol": 1.95}

**C#CCNC(=O)CCN**

{"conformer": "1", "shape": "C2-C3-N4-C5 -169°; C3-N4-C5-O6 1°; N4-C5-C7-C8 -32°; C5-C7-C8-N9 69°; C7-C8-N9-H18 68°; hydrogen bond N4-H···N9 2.04 Å", "delta_e_kcal_per_mol": 0.00}
{"conformer": "2", "shape": "C2-C3-N4-C5 110°; C3-N4-C5-O6 6°; N4-C5-C7-C8 40°; C5-C7-C8-N9 -71°; C7-C8-N9-H18 175°; hydrogen bond N4-H···N9 2.02 Å", "delta_e_kcal_per_mol": 0.08}
{"conformer": "3", "shape": "C2-C3-N4-C5 -177°; C3-N4-C5-O6 0°; N4-C5-C7-C8 165°; C5-C7-C8-N9 -63°; C7-C8-N9-H18 74°", "delta_e_kcal_per_mol": 1.01}
{"conformer": "4", "shape": "C2-C3-N4-C5 90°; C3-N4-C5-O6 15°; N4-C5-C7-C8 86°; C5-C7-C8-N9 -62°; C7-C8-N9-H18 -160°", "delta_e_kcal_per_mol": 1.08}

**COc1cccc(C#N)c1OC**

{"conformer": "1", "shape": "C1-O2-C3-C4 -2°; C7-C10-O11-C12 -108°", "delta_e_kcal_per_mol": 0.00}
{"conformer": "2", "shape": "C1-O2-C3-C4 111°; C7-C10-O11-C12 105°", "delta_e_kcal_per_mol": 1.30}

**Nc1ccc(-c2cccnc2CCO)cc1**

{"conformer": "1", "shape": "H17-N1-C2-C3 -157°; C4-C5-C6-C7 -127°; N10-C11-C12-C13 -27°; C11-C12-C13-O14 70°; C12-C13-O14-H28 -58°; hydrogen bond O14-H···N10 2.03 Å", "delta_e_kcal_per_mol": 0.00}
{"conformer": "2", "shape": "H17-N1-C2-C3 -157°; C4-C5-C6-C7 -55°; N10-C11-C12-C13 -61°; C11-C12-C13-O14 68°; C12-C13-O14-H28 -37°; hydrogen bond O14-H···N10 2.00 Å", "delta_e_kcal_per_mol": 0.65}
{"conformer": "3", "shape": "H17-N1-C2-C3 156°; C4-C5-C6-C7 119°; N10-C11-C12-C13 -39°; C11-C12-C13-O14 -56°; C12-C13-O14-H28 74°", "delta_e_kcal_per_mol": 2.42}
{"conformer": "4", "shape": "H17-N1-C2-C3 -157°; C4-C5-C6-C7 113°; N10-C11-C12-C13 81°; C11-C12-C13-O14 60°; C12-C13-O14-H28 53°", "delta_e_kcal_per_mol": 2.96}